Calculated proton affinities (gas phase, 298.15 K, from a machine-learned potential, ±0.5 kcal/mol):

CC(C)c1cc(C(N)=O)no1:

ion formed: atom | proton affinity (kcal/mol)
CC(C)c1cc(C(N)=[OH+])no1: O | 208.6
CC(C)c1cc(C(N)=O)[nH+]o1: N | 207.6

CC(C)c1nc(N)c[nH]1:

CC(C)c1[nH]cc(N)[nH+]1: N | 234.4
CC(C)c1nc([NH3+])c[nH]1: N | 217.3

CC12NCCC1CNCC2Cl:

CC12[NH2+]CCC1CNCC2Cl: N | 229.9
CC12NCCC1C[NH2+]CC2Cl: N | 228.8

C=CC(C)CC(C=C)S(C)(=O)=O:

C=CC(C)CC(C=C)S(C)(=O)=[OH+]: O | 201.7

CPOC(F)(F)F:

C[PH2+]OC(F)(F)F: P | 199.1
CP[OH+]C(F)(F)F: O | 166.5